**Proton affinities (calculated, isolated molecules, 298.15 K, from a machine-learned potential, ±0.5 kcal/mol)**

CP(C)C=CCOO:

| ion formed | atom | proton affinity (kcal/mol) |
| --- | --- | --- |
| C[PH+](C)C=CCOO | P | 229.6 |
| CP(C)C=CC[OH+]O | O | 185.6 |

CS(=O)C=CCOO:

| ion formed | atom | proton affinity (kcal/mol) |
| --- | --- | --- |
| CS(=[OH+])C=CCOO | O | 216.1 |

C[Si](C)(C)C=CCOO:

| ion formed | atom | proton affinity (kcal/mol) |
| --- | --- | --- |
| C[Si](C)(C)C=CC[OH+]O | O | 185.3 |
| C[Si](C)(C)C=CCO[OH2+] | O | 182.5 |

N#CCC=CCOO:

| ion formed | atom | proton affinity (kcal/mol) |
| --- | --- | --- |
| [NH+]#CCC=CCOO | N | 191.6 |
| N#CCC=CC[OH+]O | O | 189.0 |
| N#CCC=CCO[OH2+] | O | 181.2 |